Calculated isomers (isolated molecules, 298.15 K, from a machine-learned potential, ±0.3 kcal/mol)

C18H23NO3S

isomer: enthalpy above the lowest of these (kcal/mol)
O=C(O[C@H]1CCc2ccccc2C1)[C@@]12CCOC[C@H]1CNCS2: 0.0
O=C(O[C@H]1CCc2ccccc2C1)[C@@]12CCOC[C@@H]1CNCS2: 1.2
O=C(O[C@H]1CCc2ccccc2C1)[C@]12CCOC[C@@H]1CNCS2: 2.2
O=C(O[C@H]1CCc2ccccc2C1)[C@]12CCOC[C@H]1CNCS2: 2.9

C9H11N

CC#C[C@H]1CC[C@H](C#N)C1: 0.0
CC#C[C@H]1CC[C@@H](C#N)C1: 0.4